## Conformers (calculated, isolated molecules, atoms numbered as in the SMILES, hydrogens last, machine-learned potential, ±0.004 eV)

### C[S@](=O)[C@@H]1N[C@H]1Br

| conformer | shape | relative energy (eV) |
| --- | --- | --- |
| 1 | C1-S2-C4-N5 145° | 0.000 |
| 2 | C1-S2-C4-N5 -76° | 0.108 |

### CC(=C=O)B(O)O

| conformer | shape | relative energy (eV) |
| --- | --- | --- |
| 1 | C1-C2-B5-O6 0°; C2-B5-O6-H11 1°; C2-B5-O7-H12 -180° | 0.000 |
| 2 | C1-C2-B5-O6 0°; C2-B5-O6-H11 -180°; C2-B5-O7-H12 0° | 0.016 |
| 3 | C1-C2-B5-O6 -1°; C2-B5-O6-H11 180°; C2-B5-O7-H12 179° | 0.095 |